# Computed conformers (gas phase, atoms numbered as in the SMILES, hydrogens last, from a machine-learned potential, ±0.4 kJ/mol)

## CN(C)[C@@H]1CCC(=O)[C@H](Cc2ccccc2)C1

{"conformer": "1", "shape": "C1-N2-C4-C5 72°; C7-C9-C10-C11 175°; C9-C10-C11-C12 106°", "relative_energy_kj_per_mol": 0.00}
{"conformer": "2", "shape": "C1-N2-C4-C5 71°; C7-C9-C10-C11 -79°; C9-C10-C11-C12 85°", "relative_energy_kj_per_mol": 2.79}
{"conformer": "3", "shape": "C1-N2-C4-C5 -59°; C7-C9-C10-C11 -82°; C9-C10-C11-C12 81°", "relative_energy_kj_per_mol": 4.80}
{"conformer": "4", "shape": "C1-N2-C4-C5 -69°; C7-C9-C10-C11 172°; C9-C10-C11-C12 104°", "relative_energy_kj_per_mol": 11.94}
{"conformer": "5", "shape": "C1-N2-C4-C5 -167°; C7-C9-C10-C11 -70°; C9-C10-C11-C12 85°", "relative_energy_kj_per_mol": 12.89}

## N[C@@H](C(=O)N1CC[C@@H]2CSCC[C@@H]2C1)c1c[nH]c(/C=N\O)n1

{"conformer": "1", "shape": "H23-N1-C2-C3 -38°; N1-C2-C3-O4 29°; C2-C3-N5-C6 -6°; N1-C2-C15-C16 15°; N17-C18-C19-N20 1°; C7 on C8 axial; C14 on C13 equatorial; hydrogen bond N17-H···O21 2.08 Å", "relative_energy_kj_per_mol": 0.00}
{"conformer": "2", "shape": "H23-N1-C2-C3 -67°; N1-C2-C3-O4 8°; C2-C3-N5-C6 -5°; N1-C2-C15-C16 101°; N17-C18-C19-N20 0°; C7 on C8 axial; C14 on C13 equatorial; hydrogen bond N17-H···O21 2.07 Å", "relative_energy_kj_per_mol": 8.49}
{"conformer": "3", "shape": "H23-N1-C2-C3 -36°; N1-C2-C3-O4 26°; C2-C3-N5-C6 -178°; N1-C2-C15-C16 10°; N17-C18-C19-N20 0°; C7 on C8 axial; C14 on C13 equatorial; hydrogen bond N17-H···O21 2.08 Å", "relative_energy_kj_per_mol": 10.97}
{"conformer": "4", "shape": "H23-N1-C2-C3 -36°; N1-C2-C3-O4 26°; C2-C3-N5-C6 179°; N1-C2-C15-C16 9°; N17-C18-C19-N20 1°; C7 on C8 axial; C14 on C13 equatorial; hydrogen bond N17-H···O21 2.08 Å", "relative_energy_kj_per_mol": 11.02}
{"conformer": "5", "shape": "H23-N1-C2-C3 78°; N1-C2-C3-O4 -121°; C2-C3-N5-C6 -4°; N1-C2-C15-C16 -150°; N17-C18-C19-N20 0°; C7 on C8 axial; C14 on C13 equatorial; hydrogen bond N17-H···O21 2.07 Å", "relative_energy_kj_per_mol": 18.40}